## Computed reaction energies (gas phase, 298.15 K, ±3 kJ/mol)

| reaction | type | ΔH (kJ/mol) | ΔG (kJ/mol) |
| --- | --- | --- | --- |
| C=CC(CCl)OC#N + water (O) ⇌ N#COC(CCl)CCO | addition of water to the C=C bond | -47 | 1 |
| C=CC(CCl)OC#N + chlorine (ClCl) ⇌ C=CC(OC#N)C(Cl)Cl + hydrogen chloride (Cl) | chlorination of a saturated carbon | -103 | -99 |
| O=[N+]([O-])c1coc(F)n1 + nitric acid (O[N+](=O)[O-]) ⇌ O=[N+]([O-])c1nc(F)oc1[N+](=O)[O-] + water (O) | nitration of the aromatic ring with nitric acid | -49 | -45 |
| O=[N+]([O-])c1coc(F)n1 + 3 hydrogen ([H][H]) ⇌ Nc1coc(F)n1 + 2 water (O) | reduction of the nitro group with hydrogen | -489 | -476 |
| CNc1onnc1OC + chlorine (ClCl) ⇌ CNc1onnc1OCCl + hydrogen chloride (Cl) | chlorination of a saturated carbon | -134 | -129 |
| CNc1onnc1OC + chlorine (ClCl) ⇌ COc1nnoc1NCCl + hydrogen chloride (Cl) | chlorination of a saturated carbon | -131 | -125 |
| O=C1CC(S)CN1F + chlorine (ClCl) ⇌ O=C1CC(S)C(Cl)N1F + hydrogen chloride (Cl) | chlorination of a saturated carbon | -127 | -124 |
| O=C1CC(S)CN1F + chlorine (ClCl) ⇌ O=C1CC(S)(Cl)CN1F + hydrogen chloride (Cl) | chlorination of a saturated carbon | -108 | -105 |